## Calculated geometry and vibrations (gas phase, Å, at the energy minimum)

### CCCNC(=O)c1cccc(C(N)=O)c1, C11H14N2O2

Vibrational wavenumbers, cm⁻¹: 33, 40, 56, 63, 94, 109, 141, 174, 232, 235, 275, 298, 329, 352, 384, 412, 420, 446, 470, 519, 549, 574, 622, 674, 693, 737, 740, 787, 790, 835, 863, 903, 933, 944, 954, 1010, 1016, 1042, 1071, 1096, 1117, 1136, 1140, 1181, 1188, 1196, 1278, 1308, 1320, 1338, 1345, 1353, 1382, 1418, 1418, 1465, 1482, 1501, 1509, 1515, 1516, 1564, 1625, 1636, 1653, 1730, 1757, 3036, 3039, 3057, 3086, 3107, 3120, 3122, 3185, 3198, 3201, 3215, 3598, 3656, 3730
Zero-point energy: 630 kJ/mol
Entropy at 298.15 K (vibrations below 60 cm^-1 counted as 60): 516.4 J/(mol K)
Rotational constants (GHz): 1.236, 0.267, 0.228

29
CCCNC(=O)c1cccc(C(N)=O)c1 C11H14N2O2
C -3.3452 2.5863 -2.8611
C -2.1600 1.7994 -2.3228
C -2.4613 1.2098 -0.9523
N -1.3481 0.4664 -0.3934
C -0.3048 1.1110 0.1833
O -0.2775 2.3245 0.3216
C 0.8280 0.2481 0.6526
C 2.0688 0.8599 0.8324
C 3.1601 0.1136 1.2532
C 3.0163 -1.2444 1.5218
C 1.7748 -1.8574 1.3670
C 1.5336 -3.3083 1.6420
N 2.4661 -3.9397 2.4131
O 0.5718 -3.8945 1.1818
C 0.6872 -1.1085 0.9224
H -3.6051 3.4039 -2.1889
H -3.1232 3.0142 -3.8367
H -4.2243 1.9496 -2.9680
H -1.2859 2.4442 -2.2322
H -1.8994 0.9922 -3.0108
H -3.3189 0.5385 -1.0060
H -2.7022 2.0104 -0.2545
H -1.2421 -0.5023 -0.6326
H 2.1528 1.9184 0.6336
H 4.1252 0.5853 1.3684
H 3.8802 -1.8205 1.8235
H 2.2343 -4.8747 2.6981
H 3.0597 -3.4063 3.0195
H -0.2608 -1.6192 0.8251

### N[C@H](C(=O)OCBr)C1CC1, C6H10BrNO2

Vibrational wavenumbers, cm⁻¹: 32, 45, 70, 84, 144, 209, 241, 275, 295, 364, 377, 437, 583, 644, 667, 740, 790, 810, 846, 862, 927, 962, 973, 993, 1054, 1062, 1086, 1089, 1142, 1166, 1171, 1206, 1241, 1262, 1289, 1311, 1341, 1407, 1427, 1462, 1478, 1514, 1676, 1816, 3068, 3131, 3152, 3155, 3178, 3221, 3240, 3253, 3509, 3591
Zero-point energy: 425 kJ/mol
Entropy at 298.15 K (vibrations below 60 cm^-1 counted as 60): 443.3 J/(mol K)
Rotational constants (GHz): 2.794, 0.359, 0.345

20
N[C@H](C(=O)OCBr)C1CC1 C6H10BrNO2
N 1.1518 -1.5236 0.6923
C 0.7881 -0.3003 0.0066
C 0.1828 0.7253 0.9484
O -0.2423 0.5038 2.0473
O 0.1477 1.9564 0.3664
C -0.3821 2.9834 1.1566
Br 0.9734 3.7432 2.3234
C -0.2026 -0.5494 -1.1190
C -0.0623 -1.7676 -1.9770
C -1.2098 -1.6578 -1.0099
H 0.4591 -1.7252 1.4032
H 2.0248 -1.3936 1.1841
H 1.6861 0.1455 -0.4242
H -0.6940 3.7747 0.4898
H -1.1727 2.6240 1.8033
H -0.5341 0.3535 -1.6121
H 0.7232 -2.4568 -1.7092
H -0.2693 -1.6642 -3.0307
H -2.1992 -1.4771 -1.4001
H -1.1685 -2.2940 -0.1393

### CN(C)[C@H](CC=O)Cc1ccncc1, C11H16N2O

Vibrational wavenumbers, cm⁻¹: 29, 46, 51, 72, 95, 122, 179, 196, 242, 246, 254, 304, 356, 385, 387, 430, 460, 475, 544, 563, 609, 678, 743, 766, 820, 837, 869, 884, 896, 979, 986, 1004, 1009, 1019, 1073, 1074, 1080, 1091, 1104, 1116, 1129, 1188, 1190, 1200, 1238, 1248, 1266, 1278, 1297, 1320, 1337, 1366, 1383, 1408, 1422, 1445, 1447, 1467, 1481, 1492, 1495, 1508, 1513, 1526, 1531, 1610, 1648, 1782, 2929, 2957, 2963, 3019, 3044, 3046, 3074, 3087, 3096, 3106, 3121, 3135, 3168, 3171, 3185, 3190
Zero-point energy: 673 kJ/mol
Entropy at 298.15 K (vibrations below 60 cm^-1 counted as 60): 498.5 J/(mol K)
Rotational constants (GHz): 1.152, 0.381, 0.330

30
CN(C)[C@H](CC=O)Cc1ccncc1 C11H16N2O
C 1.3895 0.9502 -2.4045
N 0.1514 0.2434 -2.1249
C 0.1474 -1.0615 -2.7566
C -0.2144 0.1906 -0.7120
C -0.5448 1.5975 -0.2208
C -1.4526 2.2848 -1.2020
O -1.2628 3.3948 -1.6359
C 0.8173 -0.4931 0.2076
C 0.2542 -0.7607 1.5716
C 0.5721 0.0290 2.6725
C -0.0137 -0.2467 3.9028
N -0.8823 -1.2388 4.1074
C -1.1834 -1.9956 3.0483
C -0.6507 -1.7997 1.7812
H 2.2792 0.4333 -2.0181
H 1.3575 1.9548 -1.9890
H 1.4992 1.0425 -3.4835
H -0.7976 -1.5640 -2.5543
H 0.9671 -1.7134 -2.4224
H 0.2436 -0.9350 -3.8338
H -1.1346 -0.4015 -0.6704
H 0.3482 2.2062 -0.0814
H -1.0576 1.5323 0.7424
H -2.3410 1.7046 -1.5102
H 1.7052 0.1355 0.2903
H 1.1230 -1.4380 -0.2448
H 1.2708 0.8497 2.5784
H 0.2271 0.3588 4.7670
H -1.8842 -2.8014 3.2251
H -0.9332 -2.4584 0.9700

### CC(=O)N[C@H](C#N)CB(O)O, C5H9BN2O3

Vibrational wavenumbers, cm⁻¹: 52, 61, 80, 95, 100, 158, 178, 201, 295, 313, 393, 408, 454, 470, 524, 547, 569, 607, 621, 640, 793, 812, 854, 938, 992, 1028, 1036, 1048, 1065, 1136, 1145, 1214, 1246, 1284, 1345, 1364, 1406, 1412, 1443, 1458, 1478, 1496, 1561, 1722, 2293, 3039, 3061, 3076, 3090, 3143, 3162, 3606, 3644, 3853
Zero-point energy: 407 kJ/mol
Entropy at 298.15 K (vibrations below 60 cm^-1 counted as 60): 456.9 J/(mol K)
Rotational constants (GHz): 1.109, 0.915, 0.561

20
CC(=O)N[C@H](C#N)CB(O)O C5H9BN2O3
C -2.0369 -1.9484 -0.9523
C -1.4420 -0.8068 -0.1779
O -1.6674 -0.6437 1.0159
N -0.6140 0.0143 -0.8661
C -0.0430 1.2114 -0.2676
C -0.2111 2.3177 -1.2242
N -0.3161 3.1652 -2.0034
C 1.4240 1.0615 0.1348
B 1.7457 0.0721 1.3346
O 3.0734 -0.0956 1.5995
O 0.8433 -0.5655 2.1127
H -1.5244 -2.8642 -0.6635
H -3.0814 -2.0453 -0.6710
H -1.9555 -1.8178 -2.0285
H -0.4665 -0.1487 -1.8465
H -0.6548 1.4311 0.6082
H 2.0112 0.7777 -0.7412
H 1.8009 2.0465 0.4243
H 3.2054 -0.6783 2.3506
H -0.0908 -0.4831 1.8616